## Reaction energies (calculated, gas phase, 298.15 K, from a machine-learned potential, ±3 kJ/mol)

| reaction | type | heat of reaction (kJ/mol) |
| --- | --- | --- |
| C=CCC(=O)COC + hydroxylamine, NO -> C=CCC(COC)=NO + water, O | oxime formation | -50 |
| C=CCC(=O)COC + hydrogen bromide, Br -> COCC(=O)CC(C)Br | addition of hydrogen bromide to the C=C bond | -83 |
| O=CCNC(=O)NCC=O + water, O -> NCC=O + O=CCNC(=O)O | hydrolysis of the C(=O)-N bond | 18 |
| O=CCNC(=O)NCC=O + hydrogen peroxide, OO -> O=CCNC(=O)NCC(=O)O + water, O | oxidation of the C(=O)-H group with hydrogen peroxide | -367 |
| CC(C)c1coc(-c2ccccc2)n1 + methane, C -> propane, CCC + Cc1coc(-c2ccccc2)n1 | exchange of groups with methane | 18 |
| CC(C)c1coc(-c2ccccc2)n1 + chlorine, ClCl -> CC(C)c1coc(-c2cccc(Cl)c2)n1 + hydrogen chloride, Cl | chlorination of the aromatic ring | -122 |
| COC(O)CN1CC1 + methane, C -> CCN1CC1 + COCO | exchange of groups with methane | 39 |
| COC(O)CN1CC1 + methane, C -> CN1CC1 + COC(C)O | exchange of groups with methane | 25 |